Relaxed molecules, calculated positions (Å). Atoms in the order of the SMILES, hydrogens last

atom x y z
O1 -1.065 -2.214 -0.185
C2 -0.948 -1.135 -0.712
C3 0.300 -0.309 -0.521
O4 1.140 -0.909 0.427
C5 -0.017 1.122 -0.086
O6 1.167 1.846 0.069
S7 -1.106 1.148 1.374
H8 -1.729 -0.722 -1.368
H9 0.812 -0.243 -1.489
H10 0.739 -1.766 0.634
H11 -0.588 1.624 -0.866
H12 1.726 1.353 0.678
H13 -0.429 0.207 2.045

Bonds of each atom but hydrogen, with their lengths:
O1: C2 1.207
C2: O1 1.207, C3 1.509, H8 1.100
C3: C2 1.509, O4 1.402, C5 1.529, H9 1.097
O4: C3 1.402, H10 0.969
C5: C3 1.529, O6 1.396, S7 1.822, H11 1.089
O6: C5 1.396, H12 0.963
S7: C5 1.822, H13 1.339

Double bond: O1=C2

SMILES: O=C[C@H](O)[C@H](O)S

---

atom x y z
C1 -2.932 -1.717 1.583
C2 -1.778 -1.505 1.862
C3 -0.373 -1.237 2.184
C4 -0.104 0.272 2.261
C5 -0.221 0.938 0.896
C6 0.724 0.287 -0.120
C7 0.647 0.946 -1.450
C8 1.551 1.612 -2.213
C9 0.863 2.013 -3.405
C10 -0.406 1.559 -3.273
O11 -0.559 0.905 -2.088
C12 0.443 -1.218 -0.213
C13 0.562 -1.884 1.152
H14 -3.948 -1.908 1.341
H15 -0.171 -1.678 3.162
H16 0.909 0.413 2.649
H17 -0.791 0.734 2.969
H18 0.004 2.003 0.977
H19 -1.246 0.850 0.530
H20 1.753 0.424 0.229
H21 2.579 1.794 -1.956
H22 1.258 2.562 -4.241
H23 -1.277 1.610 -3.896
H24 1.139 -1.678 -0.917
H25 -0.563 -1.364 -0.609
H26 1.588 -1.783 1.518
H27 0.347 -2.949 1.075

Bonds of each atom but hydrogen, with their lengths:
C1: C2 1.206, H14 1.062
C2: C1 1.206, C3 1.466
C3: C2 1.466, C4 1.535, C13 1.536, H15 1.092
C4: C3 1.535, C5 1.523, H16 1.094, H17 1.089
C5: C4 1.523, C6 1.533, H18 1.092, H19 1.092
C6: C5 1.533, C7 1.486, C12 1.534, H20 1.095
C7: C6 1.486, C8 1.358, O11 1.365
C8: C7 1.358, C9 1.434, H21 1.075
C9: C8 1.434, C10 1.354, H22 1.075
C10: C9 1.354, O11 1.362, H23 1.072
O11: C7 1.365, C10 1.362
C12: C6 1.534, C13 1.523, H24 1.092, H25 1.091
C13: C3 1.536, C12 1.523, H26 1.094, H27 1.089

Triple bond: C1#C2
Aromatic bonds: C7:C8, C7:O11, C8:C9, C9:C10, C10:O11

SMILES: C#C[C@@H]1CC[C@H](c2ccco2)CC1